Bond dissociation enthalpies of O=C(O)CNC(=O)NC(F)F, computed (isolated molecules, 298.15 K, ±0.02 eV):

bond,radicals formed,bond dissociation enthalpy (eV)
C-H,O=C(O)[CH]NC(=O)NC(F)F + hydrogen atom ([H]),3.661
C-C,O=[C]O + [CH2]NC(=O)NC(F)F,3.777
C-N,[CH2]C(=O)O + [NH]C(=O)NC(F)F,3.867
C-N,[NH]CC(=O)O + O=[C]NC(F)F,4.195
C-N,O=[C]NCC(=O)O + [NH]C(F)F,4.253
C-N,[NH]C(=O)NCC(=O)O + F[CH]F,4.369
C-H,O=C(O)CNC(=O)N[C](F)F + hydrogen atom ([H]),4.489
N-H,O=C(O)C[N]C(=O)NC(F)F + hydrogen atom ([H]),4.622
N-H,O=C(O)CNC(=O)[N]C(F)F + hydrogen atom ([H]),4.733
C-O,O=[C]CNC(=O)NC(F)F + hydroxyl radical ([OH]),4.799
O-H,[O]C(=O)CNC(=O)NC(F)F + hydrogen atom ([H]),4.856
C-F,O=C(O)CNC(=O)N[CH]F + fluorine atom ([F]),5.248